Deprotonation enthalpies (computed, isolated molecules, 298.15 K, ±0.5 kcal/mol)

NC(F)C(=O)NCF

| ion formed | atom | deprotonation enthalpy (kcal/mol) |
| --- | --- | --- |
| NC(F)C(=O)[N-]CF | N | 344.9 |
| N[C-](F)C(=O)NCF | C | 370.0 |

COC(=O)C1CC(N(C)C)C(=O)O1

| ion formed | atom | deprotonation enthalpy (kcal/mol) |
| --- | --- | --- |
| COC(=O)C1C[C-](N(C)C)C(=O)O1 | C | 361.9 |
| COC(=O)[C-]1CC(N(C)C)C(=O)O1 | C | 362.4 |

C#CCN=Cc1ccco1

| ion formed | atom | deprotonation enthalpy (kcal/mol) |
| --- | --- | --- |
| [C-]#CCN=Cc1ccco1 | C | 374.7 |

CCc1ccc2cc(C(C)=O)oc2c1

| ion formed | atom | deprotonation enthalpy (kcal/mol) |
| --- | --- | --- |
| [CH2-]C(=O)c1cc2ccc(CC)cc2o1 | C | 358.0 |

OCCCC=Cc1ccccc1

| ion formed | atom | deprotonation enthalpy (kcal/mol) |
| --- | --- | --- |
| [O-]CCCC=Cc1ccccc1 | O | 371.6 |

C#CN1CCC(S(C)(=O)=O)C1

| ion formed | atom | deprotonation enthalpy (kcal/mol) |
| --- | --- | --- |
| C#CN1CC[C-](S(C)(=O)=O)C1 | C | 360.6 |
| [C-]#CN1CCC(S(C)(=O)=O)C1 | C | 371.3 |

NC(C(=O)NCCc1ccccc1)C(F)(F)F

| ion formed | atom | deprotonation enthalpy (kcal/mol) |
| --- | --- | --- |
| NC(C(=O)[N-]CCc1ccccc1)C(F)(F)F | N | 345.8 |
| N[C-](C(=O)NCCc1ccccc1)C(F)(F)F | C | 355.5 |
| [NH-]C(C(=O)NCCc1ccccc1)C(F)(F)F | N | 364.6 |

O=C(O)COc1ccccc1

| ion formed | atom | deprotonation enthalpy (kcal/mol) |
| --- | --- | --- |
| O=C([O-])COc1ccccc1 | O | 335.3 |
| O=C(O)[CH-]Oc1ccccc1 | C | 359.9 |